**Bonds broken and formed (calculated, gas phase, 298.15 K, bond dissociation enthalpies in kJ/mol, ±2 kJ/mol)**

CN(C)c1cccc(NCC(=O)O)c1 + O → O=C(O)O + CNc1cccc(N(C)C)c1; broken C-C in CN(C)c1cccc(NCC(=O)O)c1 348.6, O-H in O 496.4; formed C-O in O=C(O)O 465.2, C-H in CNc1cccc(N(C)C)c1 381.0; ΔH 845.0 - 846.2 = -1.2 kJ/mol

CS(=O)(=O)CC(O)CCl + ClCl → CS(=O)(=O)CCl + OC(Cl)CCl; broken C-C in CS(=O)(=O)CC(O)CCl 375.5, Cl-Cl in ClCl 242.0; formed C-Cl in CS(=O)(=O)CCl 344.8, C-Cl in OC(Cl)CCl 339.2; ΔH 617.5 - 684.0 = -66.5 kJ/mol